**Enthalpies of isomers, calculated (gas phase, 298.15 K, ±0.3 kcal/mol)**

C9H14N6O4

isomer	relative enthalpy (kcal/mol)
CC(C)(C)[C@]1(N)O[C@@H]1N(/C=N/O)C(=O)c1nnon1	4.4
CC(C)(C)[C@]1(N)O[C@@H]1N(/C=N\O)C(=O)c1nnon1	3.8
CC(C)(C)[C@]1(N)O[C@H]1N(/C=N\O)C(=O)c1nnon1	0.1
CC(C)(C)[C@]1(N)O[C@H]1N(/C=N/O)C(=O)c1nnon1	0.0

C16H14N2

isomer	relative enthalpy (kcal/mol)
N#Cc1ccc(-c2cccc(/C=C\CN)c2)cc1	1.6
N#Cc1ccc(-c2cccc(/C=C/CN)c2)cc1	0.0

C7H12N2O4

isomer	relative enthalpy (kcal/mol)
N[C@H](CC(=O)O)C(=O)NC[C@@H]1CO1	0.5
N[C@H](CC(=O)O)C(=O)NC[C@H]1CO1	0.0